Bond dissociation enthalpies of CC#CC(Cl)Cl (computed, gas phase, 298.15 K, from a machine-learned potential, ±0.4 kcal/mol)

bond,radicals formed,bond dissociation enthalpy (kcal/mol)
C-Cl,CC#C[CH]Cl + [Cl],65.8
C-H,CC#C[C](Cl)Cl + [H],84.7
C-H,[CH2]C#CC(Cl)Cl + [H],91.5
C-C,[C]#CC + Cl[CH]Cl,115.9
C-C,[CH3] + [C]#CC(Cl)Cl,128.1